**Computed isomers (isolated molecules, 298.15 K, ±0.3 kcal/mol)**

C13H13BrN4O3S:

| isomer | enthalpy above the lowest of these (kcal/mol) |
| --- | --- |
| ON[C@@H](O)[C@H]([C@H](O)c1csc2ccccc12)n1cnc(Br)n1 | 0.0 |
| ON[C@@H](O)[C@@H]([C@H](O)c1csc2ccccc12)n1cnc(Br)n1 | 0.4 |
| ON[C@@H](O)[C@@H]([C@@H](O)c1csc2ccccc12)n1cnc(Br)n1 | 1.2 |
| ON[C@@H](O)[C@H]([C@@H](O)c1csc2ccccc12)n1cnc(Br)n1 | 1.7 |

C13H19NO:

| isomer | enthalpy above the lowest of these (kcal/mol) |
| --- | --- |
| COc1ccc([C@H]2CC[C@H](N)CC2)cc1 | 0.0 |
| COc1ccc([C@H]2CC[C@@H](N)CC2)cc1 | 0.7 |